## Bond lengths and angles, calculated (isolated molecules, atoms numbered as in the SMILES, hydrogens last)

### COC(=O)[C@@H](CCO)CCC(C)=O

| bond | length (Å) |
| --- | --- |
| C1-O2 | 1.431 |
| O2-C3 | 1.344 |
| C3=O4 | 1.207 |
| C3-C5 | 1.514 |
| C5-C6 | 1.538 |
| C6-C7 | 1.523 |
| C7-O8 | 1.411 |
| C5-C9 | 1.532 |
| C9-C10 | 1.527 |
| C10-C11 | 1.509 |
| C11-C12 | 1.506 |
| C11=O13 | 1.216 |

| angle | value (degrees) |
| --- | --- |
| C1-O2-C3 | 114.6 |
| O2-C3-O4 | 122.7 |
| O2-C3-C5 | 111.4 |
| O4-C3-C5 | 125.9 |
| C3-C5-C6 | 110.6 |
| C3-C5-C9 | 110.1 |
| C6-C5-C9 | 115.3 |
| C5-C6-C7 | 113.2 |
| C6-C7-O8 | 114.4 |
| C5-C9-C10 | 115.5 |
| C9-C10-C11 | 116.6 |
| C10-C11-C12 | 115.8 |
| C10-C11-O13 | 123.5 |
| C12-C11-O13 | 120.7 |

### O=C(/C=C/[C@@H](O)c1ccco1)C(F)F

| bond | length (Å) |
| --- | --- |
| O1=C2 | 1.212 |
| C2-C3 | 1.475 |
| C3=C4 | 1.334 |
| C4-C5 | 1.491 |
| C5-O6 | 1.418 |
| C5-C7 | 1.491 |
| C7:C8 | 1.356 |
| C8:C9 | 1.433 |
| C9:C10 | 1.354 |
| C10:O11 | 1.361 |
| C2-C12 | 1.527 |
| C12-F13 | 1.355 |
| C12-F14 | 1.355 |
| O11:C7 | 1.365 |

| angle | value (degrees) |
| --- | --- |
| O1-C2-C3 | 125.1 |
| O1-C2-C12 | 118.7 |
| C3-C2-C12 | 116.1 |
| C2-C3-C4 | 119.7 |
| C3-C4-C5 | 124.0 |
| C4-C5-O6 | 109.2 |
| C4-C5-C7 | 110.5 |
| O6-C5-C7 | 111.9 |
| C5-C7-C8 | 134.6 |
| C5-C7-O11 | 115.0 |
| C8-C7-O11 | 110.3 |
| C7-C8-C9 | 106.2 |
| C8-C9-C10 | 106.1 |
| C9-C10-O11 | 110.6 |

### CC(C)[C@@H]1C[C@H]2NCN(CO)[C@@H]21

| bond | length (Å) |
| --- | --- |
| C1-C2 | 1.524 |
| C2-C3 | 1.525 |
| C2-C4 | 1.521 |
| C4-C5 | 1.584 |
| C5-C6 | 1.546 |
| C6-N7 | 1.463 |
| N7-C8 | 1.486 |
| C8-N9 | 1.534 |
| N9-C10 | 1.442 |
| C10-O11 | 1.405 |
| N9-C12 | 1.449 |
| C12-C4 | 1.569 |
| C12-C6 | 1.486 |

| angle | value (degrees) |
| --- | --- |
| C1-C2-C3 | 110.7 |
| C1-C2-C4 | 110.5 |
| C3-C2-C4 | 109.7 |
| C2-C4-C5 | 116.1 |
| C2-C4-C12 | 117.9 |
| C5-C4-C12 | 84.5 |
| C4-C5-C6 | 85.1 |
| C5-C6-N7 | 140.5 |
| C5-C6-C12 | 88.7 |
| N7-C6-C12 | 104.8 |
| C6-N7-C8 | 97.2 |
| N7-C8-N9 | 110.3 |
| C8-N9-C10 | 112.2 |
| C8-N9-C12 | 101.4 |

### CC(C)[C@@H]1C[C@H]2NCN(CO)[C@H]21

| bond | length (Å) |
| --- | --- |
| C1-C2 | 1.523 |
| C2-C3 | 1.523 |
| C2-C4 | 1.519 |
| C4-C5 | 1.552 |
| C5-C6 | 1.549 |
| C6-N7 | 1.463 |
| N7-C8 | 1.479 |
| C8-N9 | 1.453 |
| N9-C10 | 1.449 |
| C10-O11 | 1.417 |
| N9-C12 | 1.459 |
| C12-C4 | 1.547 |
| C12-C6 | 1.561 |

| angle | value (degrees) |
| --- | --- |
| C1-C2-C3 | 110.7 |
| C1-C2-C4 | 110.6 |
| C3-C2-C4 | 110.7 |
| C2-C4-C5 | 116.6 |
| C2-C4-C12 | 116.0 |
| C5-C4-C12 | 90.0 |
| C4-C5-C6 | 90.2 |
| C5-C6-N7 | 117.8 |
| C5-C6-C12 | 89.6 |
| N7-C6-C12 | 102.9 |
| C6-N7-C8 | 105.2 |
| N7-C8-N9 | 104.3 |
| C8-N9-C10 | 112.3 |
| C8-N9-C12 | 103.2 |

### CC(=O)/C=N/C(=O)CC(F)(F)F

| bond | length (Å) |
| --- | --- |
| C1-C2 | 1.498 |
| C2=O3 | 1.212 |
| C2-C4 | 1.501 |
| C4=N5 | 1.271 |
| N5-C6 | 1.408 |
| C6=O7 | 1.204 |
| C6-C8 | 1.516 |
| C8-C9 | 1.509 |
| C9-F10 | 1.334 |
| C9-F11 | 1.336 |
| C9-F12 | 1.339 |

| angle | value (degrees) |
| --- | --- |
| C1-C2-O3 | 124.2 |
| C1-C2-C4 | 117.9 |
| O3-C2-C4 | 117.9 |
| C2-C4-N5 | 120.4 |
| C4-N5-C6 | 118.7 |
| N5-C6-O7 | 122.7 |
| N5-C6-C8 | 114.5 |
| O7-C6-C8 | 122.5 |
| C6-C8-C9 | 113.3 |
| C8-C9-F10 | 110.7 |
| C8-C9-F11 | 112.6 |
| C8-C9-F12 | 111.2 |
| F10-C9-F11 | 107.4 |
| F10-C9-F12 | 107.6 |

### C[C@@](N)(SCO)[C@H](Br)c1nsnc1C(F)(F)F

| bond | length (Å) |
| --- | --- |
| C1-C2 | 1.526 |
| C2-N3 | 1.453 |
| C2-S4 | 1.845 |
| S4-C5 | 1.815 |
| C5-O6 | 1.395 |
| C2-C7 | 1.548 |
| C7-Br8 | 1.957 |
| C7-C9 | 1.497 |
| C9:N10 | 1.325 |
| N10:S11 | 1.622 |
| S11:N12 | 1.619 |
| N12:C13 | 1.317 |
| C13-C14 | 1.504 |
| C14-F15 | 1.336 |
| C14-F16 | 1.341 |
| C14-F17 | 1.320 |
| C13:C9 | 1.425 |

| angle | value (degrees) |
| --- | --- |
| C1-C2-N3 | 109.0 |
| C1-C2-S4 | 106.1 |
| C1-C2-C7 | 108.4 |
| N3-C2-S4 | 110.9 |
| N3-C2-C7 | 114.4 |
| S4-C2-C7 | 107.7 |
| C2-S4-C5 | 102.2 |
| S4-C5-O6 | 114.3 |
| C2-C7-Br8 | 111.6 |
| C2-C7-C9 | 114.9 |
| Br8-C7-C9 | 107.4 |
| C7-C9-N10 | 122.2 |
| C7-C9-C13 | 125.8 |
| N10-C9-C13 | 112.0 |